Calculated positions (Å), relaxed molecules. Atoms in the order of the SMILES, hydrogens last

# C#CCC(=O)/C=C(\O)C(=O)OC

{"atoms": ["C", "C", "C", "C", "O", "C", "C", "O", "C", "O", "O", "C", "H", "H", "H", "H", "H", "H", "H", "H"],
 "positions": [[-0.9, 3.16, 2.34], [-1.67, 2.42, 1.8], [-2.59, 1.5, 1.14], [-1.94, 0.24, 0.58], [-2.63, -0.78, 0.5], [-0.57, 0.29, 0.12], [-0.01, -0.83, -0.41], [-0.62, -1.99, -0.55], [1.42, -0.77, -0.88], [2.08, 0.24, -0.87], [1.84, -1.95, -1.31], [3.2, -1.96, -1.77], [-0.22, 3.82, 2.83], [-3.07, 2.0, 0.29], [-3.39, 1.18, 1.81], [0.01, 1.19, 0.2], [-1.53, -1.85, -0.19], [3.87, -1.62, -0.97], [3.31, -1.3, -2.62], [3.41, -2.98, -2.04]]}

Bonds of each atom but hydrogen, with their lengths:
C1: C2 1.20, H13 1.07
C2: C1 1.20, C3 1.46
C3: C2 1.46, C4 1.52, H14 1.10, H15 1.09
C4: C3 1.52, O5 1.23, C6 1.45
O5: C4 1.23
C6: C4 1.45, C7 1.36, H16 1.07
C7: C6 1.36, O8 1.32, C9 1.51
O8: C7 1.32, H17 0.99
C9: C7 1.51, O10 1.21, O11 1.32
O10: C9 1.21
O11: C9 1.32, C12 1.44
C12: O11 1.44, H18 1.10, H19 1.08, H20 1.08

Double bonds: C4=O5, C6=C7, C9=O10
Triple bond: C1#C2

C6=C7 Z: C4 and O8 on the same side

# FCc1cc(Cc2ccccc2)[nH]n1

{"atoms": ["F", "C", "C", "C", "C", "C", "C", "C", "C", "C", "C", "C", "N", "N", "H", "H", "H", "H", "H", "H", "H", "H", "H", "H", "H"],
 "positions": [[-4.1, 0.8, 2.72], [-3.04, 0.12, 3.31], [-1.96, -0.11, 2.32], [-1.97, -0.94, 1.17], [-0.73, -0.77, 0.6], [-0.09, -1.37, -0.62], [0.88, -0.43, -1.28], [0.42, 0.71, -1.93], [1.32, 1.6, -2.52], [2.69, 1.36, -2.45], [3.15, 0.23, -1.8], [2.26, -0.66, -1.22], [-0.07, 0.1, 1.4], [-0.8, 0.52, 2.45], [-3.44, -0.82, 3.69], [-2.66, 0.73, 4.13], [-2.77, -1.55, 0.81], [-0.88, -1.65, -1.31], [0.42, -2.29, -0.34], [-0.64, 0.91, -1.98], [0.95, 2.48, -3.02], [3.38, 2.05, -2.9], [4.22, 0.03, -1.74], [2.62, -1.55, -0.71], [0.85, 0.48, 1.25]]}

Bonds of each atom but hydrogen, with their lengths:
F1: C2 1.39
C2: F1 1.39, C3 1.48, H15 1.09, H16 1.09
C3: C2 1.48, C4 1.42, N14 1.33
C4: C3 1.42, C5 1.38, H17 1.07
C5: C4 1.38, C6 1.50, N13 1.35
C6: C5 1.50, C7 1.50, H18 1.09, H19 1.09
C7: C6 1.50, C8 1.39, C12 1.40
C8: C7 1.39, C9 1.40, H20 1.08
C9: C8 1.40, C10 1.39, H21 1.08
C10: C9 1.39, C11 1.38, H22 1.07
C11: C10 1.38, C12 1.39, H23 1.09
C12: C7 1.40, C11 1.39, H24 1.09
N13: C5 1.35, N14 1.35, H25 1.01
N14: C3 1.33, N13 1.35

Aromatic bonds: C3:C4, C3:N14, C4:C5, C5:N13, C7:C8, C7:C12, C8:C9, C9:C10, C10:C11, C11:C12, N13:N14

# CS(=O)(=O)CC(=O)Cc1ccc(C(F)(F)F)cc1

{"atoms": ["C", "S", "O", "O", "C", "C", "O", "C", "C", "C", "C", "C", "C", "F", "F", "F", "C", "C", "H", "H", "H", "H", "H", "H", "H", "H", "H", "H", "H"],
 "positions": [[-2.64, 1.07, -3.48], [-1.24, 1.47, -2.48], [-1.18, 2.89, -2.32], [-0.1, 0.75, -2.99], [-1.64, 0.76, -0.89], [-1.71, -0.75, -0.95], [-2.77, -1.3, -1.14], [-0.42, -1.53, -0.83], [0.45, -1.08, 0.31], [0.15, -1.48, 1.62], [0.93, -1.05, 2.68], [2.01, -0.21, 2.45], [2.82, 0.3, 3.6], [4.09, 0.52, 3.26], [2.82, -0.55, 4.63], [2.34, 1.47, 4.07], [2.32, 0.2, 1.16], [1.54, -0.24, 0.09], [-2.79, 0.0, -3.48], [-2.4, 1.43, -4.47], [-3.51, 1.59, -3.09], [-0.84, 1.12, -0.24], [-2.6, 1.17, -0.58], [0.12, -1.39, -1.77], [-0.69, -2.58, -0.74], [-0.69, -2.14, 1.8], [0.7, -1.36, 3.69], [3.16, 0.85, 0.98], [1.77, 0.08, -0.91]]}

Bonds of each atom but hydrogen, with their lengths:
C1: S2 1.77, H19 1.08, H20 1.08, H21 1.09
S2: C1 1.77, O3 1.43, O4 1.44, C5 1.79
O3: S2 1.43
O4: S2 1.44
C5: S2 1.79, C6 1.51, H22 1.09, H23 1.09
C6: C5 1.51, O7 1.21, C8 1.51
O7: C6 1.21
C8: C6 1.51, C9 1.50, H24 1.09, H25 1.09
C9: C8 1.50, C10 1.40, C18 1.39
C10: C9 1.40, C11 1.38, H26 1.08
C11: C10 1.38, C12 1.39, H27 1.08
C12: C11 1.39, C13 1.50, C17 1.39
C13: C12 1.50, F14 1.33, F15 1.34, F16 1.35
F14: C13 1.33
F15: C13 1.34
F16: C13 1.35
C17: C12 1.39, C18 1.40, H28 1.08
C18: C9 1.39, C17 1.40, H29 1.07

Double bonds: S2=O3, S2=O4, C6=O7
Aromatic bonds: C9:C10, C9:C18, C10:C11, C11:C12, C12:C17, C17:C18

# C=CCOCOCc1ccc(C#N)cc1

{"atoms": ["C", "C", "C", "O", "C", "O", "C", "C", "C", "C", "C", "C", "N", "C", "C", "H", "H", "H", "H", "H", "H", "H", "H", "H", "H", "H", "H", "H"],
 "positions": [[-0.71, 1.13, -2.45], [0.51, 1.52, -2.1], [0.89, 1.82, -0.69], [2.01, 1.0, -0.35], [2.5, 1.26, 0.93], [1.62, 0.88, 1.96], [1.37, -0.52, 2.0], [0.14, -0.9, 1.22], [0.21, -1.73, 0.11], [-0.93, -2.08, -0.6], [-2.16, -1.57, -0.2], [-3.35, -1.91, -0.94], [-4.3, -2.17, -1.54], [-2.25, -0.73, 0.91], [-1.11, -0.4, 1.61], [-1.49, 1.0, -1.71], [-0.97, 0.94, -3.48], [1.29, 1.64, -2.84], [1.19, 2.87, -0.58], [0.06, 1.63, -0.02], [2.66, 2.33, 1.08], [3.43, 0.71, 1.01], [1.23, -0.77, 3.05], [2.24, -1.07, 1.62], [1.18, -2.1, -0.22], [-0.87, -2.72, -1.47], [-3.22, -0.35, 1.22], [-1.17, 0.25, 2.47]]}

Bonds of each atom but hydrogen, with their lengths:
C1: C2 1.33, H16 1.08, H17 1.08
C2: C1 1.33, C3 1.49, H18 1.08
C3: C2 1.49, O4 1.43, H19 1.10, H20 1.08
O4: C3 1.43, C5 1.40
C5: O4 1.40, O6 1.41, H21 1.09, H22 1.08
O6: C5 1.41, C7 1.42
C7: O6 1.42, C8 1.51, H23 1.09, H24 1.10
C8: C7 1.51, C9 1.39, C15 1.40
C9: C8 1.39, C10 1.39, H25 1.09
C10: C9 1.39, C11 1.39, H26 1.08
C11: C10 1.39, C12 1.44, C14 1.39
C12: C11 1.44, N13 1.15
N13: C12 1.15
C14: C11 1.39, C15 1.38, H27 1.09
C15: C8 1.40, C14 1.38, H28 1.08

Double bond: C1=C2
Triple bond: C12#N13
Aromatic bonds: C8:C9, C8:C15, C9:C10, C10:C11, C11:C14, C14:C15